## Calculated effects of one substituent (gas phase, 298.15 K, machine-learned potential, ±1.8 kJ/mol)

### Bond dissociation enthalpy

| substituent | molecule | product | bond dissociation enthalpy (kJ/mol) |
| --- | --- | --- | --- |
| 4-chlorophenyl | CC(CBr)OC(=O)Cc1ccc(Cl)cc1 | CC([CH]Br)OC(=O)Cc1ccc(Cl)cc1 + [H] | 415 |
| trifluoromethyl | CC(CBr)OC(=O)CC(F)(F)F | CC([CH]Br)OC(=O)CC(F)(F)F + [H] | 415 |
| H | CC(=O)OC(C)CBr | CC(=O)OC(C)[CH]Br + [H] | 415 |
| cyanomethyl | CC(CBr)OC(=O)CCC#N | CC([CH]Br)OC(=O)CCC#N + [H] | 416 |
| carboxy | CC(CBr)OC(=O)CC(=O)O | CC([CH]Br)OC(=O)CC(=O)O + [H] | 417 |

| substituent | molecule | product | bond dissociation enthalpy (kJ/mol) |
| --- | --- | --- | --- |
| vinyl | C=CCCCSC | [CH2]C=C + [CH2]CSC | 308 |
| dimethylamino | CSCCCN(C)C | [CH2]CSC + [CH2]N(C)C | 336 |
| aminomethyl | CSCCCCN | [CH2]CSC + [CH2]CN | 370 |
| H | CCCSC | [CH3] + [CH2]CSC | 370 |
| fluoro | CSCCCF | [CH2]CSC + [CH2]F | 382 |

### Hydrogenation of the C=N bond with [H][H]

| substituent | molecule | product | reaction enthalpy (kJ/mol) |
| --- | --- | --- | --- |
| fluoromethyl | N=C(CCF)B(O)O | NC(CCF)B(O)O | -87 |
| methylthio | CSCC(=N)B(O)O | CSCC(N)B(O)O | -85 |
| H | CC(=N)B(O)O | CC(N)B(O)O | -82 |
| 4-aminophenyl | N=C(Cc1ccc(N)cc1)B(O)O | Nc1ccc(CC(N)B(O)O)cc1 | -76 |
| trimethylsilyl | C[Si](C)(C)CC(=N)B(O)O | C[Si](C)(C)CC(N)B(O)O | -66 |